Distorted molecules, computed forces (eV/Å, ±0.009) and positions (Å). Atoms in the order of the SMILES, hydrogens last

**C=C[C@H](C#CC)S/C=C/[C@H]1CO1**

Energy above the relaxed shape: 2.021 eV

atom Fx Fy Fz x y z
C1 -4.840 -0.084 -5.939 -2.850 1.637 -1.892
C2 4.067 1.783 4.865 -1.952 1.003 -1.290
C3 -2.749 -4.051 1.612 -1.573 -0.356 -1.349
C4 0.779 0.353 -0.458 -1.931 -1.085 -0.018
C5 -0.529 1.308 -2.466 -1.980 -1.657 1.063
C6 -0.539 0.456 2.607 -2.252 -2.330 2.284
S7 1.024 -1.186 -3.256 0.053 -0.694 -1.805
C8 1.682 1.645 4.728 0.975 -0.176 -0.548
C9 -1.690 -0.985 -1.933 2.141 0.523 -0.536
C10 0.729 -0.511 4.114 2.945 0.857 0.580
C11 -2.578 2.022 2.014 4.440 0.821 0.527
O12 0.566 -2.746 -0.206 3.616 2.155 0.592
H13 0.964 0.432 1.673 -3.444 1.134 -2.761
H14 0.051 1.544 0.898 -3.065 2.655 -1.952
H15 -0.458 -0.630 -0.978 -1.386 1.577 -0.490
H16 0.472 0.302 0.407 -2.178 -0.877 -2.132
H17 -1.121 -0.012 0.166 -1.262 -2.637 2.703
H18 1.493 -0.740 -1.104 -2.854 -1.667 3.027
H19 0.442 -0.388 -0.359 -2.950 -3.159 2.186
H20 0.061 -0.045 -1.171 0.607 -0.392 0.500
H21 0.398 0.424 -1.340 2.569 0.808 -1.452
H22 1.207 1.181 -2.091 2.453 0.482 1.612
H23 -0.098 0.025 -0.444 4.964 0.646 1.468
H24 0.670 -0.098 -1.337 4.936 0.671 -0.376

**O=C(O)CC(=O)OCC1CCC1**

Energy above the relaxed shape: 0.524 eV

atom Fx Fy Fz x y z
O1 -0.204 0.999 0.053 5.038 0.387 0.364
C2 -1.199 0.920 -0.010 4.016 1.013 0.339
O3 9.308 -3.636 0.321 3.880 2.377 0.427
C4 0.050 -0.204 -0.015 2.684 0.283 0.197
C5 0.018 0.271 0.024 1.418 1.097 0.175
O6 -0.340 -0.192 -0.036 1.360 2.307 0.265
O7 -0.045 -0.102 -0.011 0.353 0.322 0.043
C8 0.001 -0.033 0.016 -0.922 1.004 0.013
C9 0.016 0.024 -0.004 -2.000 -0.034 -0.134
C10 0.013 0.015 0.008 -2.070 -1.218 0.856
C11 -0.028 -0.016 -0.005 -2.531 -2.103 -0.322
C12 -0.042 0.014 -0.015 -1.927 -1.059 -1.287
H13 -7.566 1.983 -0.325 3.062 2.640 0.396
H14 -0.018 -0.021 0.002 2.618 -0.438 1.011
H15 -0.014 -0.018 -0.005 2.731 -0.310 -0.716
H16 0.006 0.010 -0.004 -0.917 1.704 -0.821
H17 0.000 0.011 -0.001 -1.027 1.570 0.938
H18 -0.001 -0.004 -0.004 -2.958 0.488 -0.158
H19 -0.003 -0.003 0.002 -2.728 -1.120 1.717
H20 -0.008 0.003 -0.004 -1.073 -1.500 1.191
H21 0.020 0.002 -0.003 -3.618 -2.126 -0.396
H22 0.004 -0.008 -0.001 -2.150 -3.119 -0.372
H23 0.026 -0.005 -0.007 -0.892 -1.299 -1.522
H24 0.008 -0.007 0.025 -2.463 -0.831 -2.206